**Calculated binding of pairs of molecules (isolated molecules, best geometry found, against the relaxed molecules far apart, ±0.1 kcal/mol)**

pair: energy gained on contact (kcal/mol)
- ketene, C=C=O with furan, c1ccoc1: 3.0
- [SiH3][C@@H]1C=CCC1 with hydrogen chloride, Cl: 3.7

14
C=C=O and c1ccoc1, energy gained on contact 3.0 kcal/mol
C -1.23 -1.31 -1.44
C 0.03 -1.66 -1.54
O 1.15 -1.97 -1.63
H -1.96 -1.84 -2.01
H -1.49 -0.50 -0.78
C 1.16 1.03 0.18
C 0.97 0.07 1.23
C -0.28 0.28 1.71
O -0.89 1.30 1.04
C 0.01 1.74 0.11
H 2.03 1.16 -0.43
H 1.67 -0.67 1.58
H -0.86 -0.18 2.48
H -0.32 2.55 -0.51

18
[SiH3][C@@H]1C=CCC1 and Cl, energy gained on contact 3.7 kcal/mol
Si -1.40 -1.55 1.32
C -0.64 -0.14 0.35
C -0.21 -0.51 -1.05
C 1.01 -0.06 -1.34
C 1.61 0.72 -0.20
C 0.68 0.39 0.98
H -1.74 -1.11 2.68
H -2.62 -2.05 0.65
H -0.42 -2.66 1.41
H -1.39 0.66 0.30
H -0.84 -1.07 -1.73
H 1.51 -0.20 -2.29
H 2.65 0.44 0.00
H 1.61 1.79 -0.43
H 0.50 1.24 1.63
H 1.14 -0.39 1.59
Cl -0.97 2.84 -1.98
H -0.49 1.65 -1.90